Computed bond dissociation enthalpy by substituent (gas phase, 298.15 K, machine-learned potential, ±0.02 eV):

substituent: molecule | product | bond dissociation enthalpy (eV)
dimethylamino: CN(C)c1ccc(C2CC2)s1 | CN(C)c1c[c]c(C2CC2)s1 + [H] | 4.977
methylthio: CSc1ccc(C2CC2)s1 | CSc1c[c]c(C2CC2)s1 + [H] | 4.982
amino: Nc1ccc(C2CC2)s1 | Nc1c[c]c(C2CC2)s1 + [H] | 4.984
tert-butyl: CC(C)(C)c1ccc(C2CC2)s1 | CC(C)(C)c1c[c]c(C2CC2)s1 + [H] | 4.985
aminomethyl: NCc1ccc(C2CC2)s1 | NCc1c[c]c(C2CC2)s1 + [H] | 4.987
cyclopropyl: c1cc(C2CC2)sc1C1CC1 | [c]1cc(C2CC2)sc1C1CC1 + [H] | 4.988
ethyl: CCc1ccc(C2CC2)s1 | CCc1c[c]c(C2CC2)s1 + [H] | 4.990
benzyl: c1ccc(Cc2ccc(C3CC3)s2)cc1 | [c]1cc(Cc2ccccc2)sc1C1CC1 + [H] | 4.992
acetyl: CC(=O)c1ccc(C2CC2)s1 | CC(=O)c1c[c]c(C2CC2)s1 + [H] | 4.996
hydroxymethyl: OCc1ccc(C2CC2)s1 | OCc1c[c]c(C2CC2)s1 + [H] | 4.998
phenyl: c1ccc(-c2ccc(C3CC3)s2)cc1 | [c]1cc(-c2ccccc2)sc1C1CC1 + [H] | 4.998
carbamoyl: NC(=O)c1ccc(C2CC2)s1 | NC(=O)c1c[c]c(C2CC2)s1 + [H] | 4.999
vinyl: C=Cc1ccc(C2CC2)s1 | C=Cc1c[c]c(C2CC2)s1 + [H] | 5.000
chloro: Clc1ccc(C2CC2)s1 | Clc1c[c]c(C2CC2)s1 + [H] | 5.002
fluoro: Fc1ccc(C2CC2)s1 | Fc1c[c]c(C2CC2)s1 + [H] | 5.002
ethynyl: C#Cc1ccc(C2CC2)s1 | C#Cc1c[c]c(C2CC2)s1 + [H] | 5.007
carboxy: O=C(O)c1ccc(C2CC2)s1 | O=C(O)c1c[c]c(C2CC2)s1 + [H] | 5.009
methylsulfonyl: CS(=O)(=O)c1ccc(C2CC2)s1 | CS(=O)(=O)c1c[c]c(C2CC2)s1 + [H] | 5.012
methoxycarbonyl: COC(=O)c1ccc(C2CC2)s1 | COC(=O)c1c[c]c(C2CC2)s1 + [H] | 5.020
cyano: N#Cc1ccc(C2CC2)s1 | N#Cc1c[c]c(C2CC2)s1 + [H] | 5.027

dimethylamino: C=Cc1cccc2ccc(N(C)C)cc12 | C=Cc1[c]ccc2ccc(N(C)C)cc12 + [H] | 4.880
amino: C=Cc1cccc2ccc(N)cc12 | C=Cc1[c]ccc2ccc(N)cc12 + [H] | 4.881
acetamido: C=Cc1cccc2ccc(NC(C)=O)cc12 | C=Cc1[c]ccc2ccc(NC(C)=O)cc12 + [H] | 4.881
isopropyl: C=Cc1cccc2ccc(C(C)C)cc12 | C=Cc1[c]ccc2ccc(C(C)C)cc12 + [H] | 4.883
ethyl: C=Cc1cccc2ccc(CC)cc12 | C=Cc1[c]ccc2ccc(CC)cc12 + [H] | 4.883
methyl: C=Cc1cccc2ccc(C)cc12 | C=Cc1[c]ccc2ccc(C)cc12 + [H] | 4.884
aminomethyl: C=Cc1cccc2ccc(CN)cc12 | C=Cc1[c]ccc2ccc(CN)cc12 + [H] | 4.884
methylthio: C=Cc1cccc2ccc(SC)cc12 | C=Cc1[c]ccc2ccc(SC)cc12 + [H] | 4.886
H: C=Cc1cccc2ccccc12 (1-vinylnaphthalene) | C=Cc1[c]ccc2ccccc12 + [H] | 4.887
mercapto: C=Cc1cccc2ccc(S)cc12 | C=Cc1[c]ccc2ccc(S)cc12 + [H] | 4.888
hydroxymethyl: C=Cc1cccc2ccc(CO)cc12 | C=Cc1[c]ccc2ccc(CO)cc12 + [H] | 4.889
fluoro: C=Cc1cccc2ccc(F)cc12 | C=Cc1[c]ccc2ccc(F)cc12 + [H] | 4.890
acetoxy: C=Cc1cccc2ccc(OC(C)=O)cc12 | C=Cc1[c]ccc2ccc(OC(C)=O)cc12 + [H] | 4.891
chloro: C=Cc1cccc2ccc(Cl)cc12 | C=Cc1[c]ccc2ccc(Cl)cc12 + [H] | 4.891
ethynyl: C#Cc1ccc2cccc(C=C)c2c1 | C#Cc1ccc2cc[c]c(C=C)c2c1 + [H] | 4.892
bromo: C=Cc1cccc2ccc(Br)cc12 | C=Cc1[c]ccc2ccc(Br)cc12 + [H] | 4.893
carbamoyl: C=Cc1cccc2ccc(C(N)=O)cc12 | C=Cc1[c]ccc2ccc(C(N)=O)cc12 + [H] | 4.896
trifluoromethyl: C=Cc1cccc2ccc(C(F)(F)F)cc12 | C=Cc1[c]ccc2ccc(C(F)(F)F)cc12 + [H] | 4.897
formyl: C=Cc1cccc2ccc(C=O)cc12 | C=Cc1[c]ccc2ccc(C=O)cc12 + [H] | 4.897
methylsulfonyl: C=Cc1cccc2ccc(S(C)(=O)=O)cc12 | C=Cc1[c]ccc2ccc(S(C)(=O)=O)cc12 + [H] | 4.899

cyclopropyl: FC(F)(F)c1cc(C2CC2)no1 | FC(F)(F)c1[c]c(C2CC2)no1 + [H] | 5.271
isopropenyl: C=C(C)c1cc(C(F)(F)F)on1 | C=C(C)c1[c]c(C(F)(F)F)on1 + [H] | 5.287
vinyl: C=Cc1cc(C(F)(F)F)on1 | C=Cc1[c]c(C(F)(F)F)on1 + [H] | 5.295
amino: Nc1cc(C(F)(F)F)on1 | Nc1[c]c(C(F)(F)F)on1 + [H] | 5.300
benzyl: FC(F)(F)c1cc(Cc2ccccc2)no1 | FC(F)(F)c1[c]c(Cc2ccccc2)no1 + [H] | 5.316
H: FC(F)(F)c1ccno1 | FC(F)(F)c1[c]cno1 + [H] | 5.320
aminomethyl: NCc1cc(C(F)(F)F)on1 | NCc1[c]c(C(F)(F)F)on1 + [H] | 5.322
methylthio: CSc1cc(C(F)(F)F)on1 | CSc1[c]c(C(F)(F)F)on1 + [H] | 5.329
mercapto: FC(F)(F)c1cc(S)no1 | FC(F)(F)c1[c]c(S)no1 + [H] | 5.333
fluoro: Fc1cc(C(F)(F)F)on1 | Fc1[c]c(C(F)(F)F)on1 + [H] | 5.380
acetyl: CC(=O)c1cc(C(F)(F)F)on1 | CC(=O)c1[c]c(C(F)(F)F)on1 + [H] | 5.382
methoxycarbonyl: COC(=O)c1cc(C(F)(F)F)on1 | COC(=O)c1[c]c(C(F)(F)F)on1 + [H] | 5.382
trifluoromethyl: FC(F)(F)c1cc(C(F)(F)F)on1 | FC(F)(F)c1[c]c(C(F)(F)F)on1 + [H] | 5.383
formyl: O=Cc1cc(C(F)(F)F)on1 | O=Cc1[c]c(C(F)(F)F)on1 + [H] | 5.383
cyano: N#Cc1cc(C(F)(F)F)on1 | N#Cc1[c]c(C(F)(F)F)on1 + [H] | 5.386
methylsulfonyl: CS(=O)(=O)c1cc(C(F)(F)F)on1 | CS(=O)(=O)c1[c]c(C(F)(F)F)on1 + [H] | 5.405